Bonds broken and formed, calculated (isolated molecules, 298.15 K, bond dissociation enthalpies in kcal/mol, machine-learned potential, ±0.6 kcal/mol)

Brc1cccc(-c2ccco2)c1 + hydrogen bromide (Br) → 2-bromofuran (Brc1ccco1) + bromobenzene (Brc1ccccc1)
Broken: C-C in Brc1cccc(-c2ccco2)c1 127.7, Br-H in hydrogen bromide (Br) 87.2
Formed: C-Br in 2-bromofuran (Brc1ccco1) 85.9, C-H in bromobenzene (Brc1ccccc1) 112.8
ΔH = 214.9 - 198.7 = 16.2 kcal/mol